# Calculated bonds broken and formed (isolated molecules, 298.15 K, bond dissociation enthalpies in kcal/mol, machine-learned potential, ±0.5 kcal/mol)

CC(C)(C)C(C)(C)C + OO → 2 CC(C)(C)O
Broken: C-C in CC(C)(C)C(C)(C)C 78.8, O-O in OO 50.1
Formed: C-O in CC(C)(C)O 96.1, C-O in CC(C)(C)O 96.1
ΔH = 128.9 - 192.2 = -63.3 kcal/mol

CC(C)(C)C(C)(C)CF + OO → CC(C)(O)CF + CC(C)(C)O
Broken: C-C in CC(C)(C)C(C)(C)CF 78.6, O-O in OO 50.1
Formed: C-O in CC(C)(O)CF 96.9, C-O in CC(C)(C)O 96.1
ΔH = 128.7 - 193.0 = -64.3 kcal/mol